Computed forces (±0.00018 hartree/bohr), one bond to hydrogen stretched or pressed. Atoms in the order of the SMILES, hydrogens last

molecule               bond    relaxed length (bohr)  length (bohr)  force on H, away from its neighbour (hartree/bohr)  energy above the relaxed shape (hartree)
N#CCCC(=O)O/N=C/C1CC1  C9–H17  2.057                  1.810          0.1255                                              0.0136